**Bond strengths, calculated (gas phase, 298.15 K, some bonds left out, from a machine-learned potential, ±0.02 eV)**

CS(=O)(=O)C(N)NC(=O)c1ccccc1:

bond: radicals formed | bond dissociation enthalpy (eV)
C-H: CS(=O)(=O)C(N)NC(=O)c1cc[c]cc1 + [H] | 4.902
C-H: CS(=O)(=O)C(N)NC(=O)c1c[c]ccc1 + [H] | 4.901
C-H: CS(=O)(=O)C(N)NC(=O)c1[c]cccc1 + [H] | 4.817
C-H: [CH2]S(=O)(=O)C(N)NC(=O)c1ccccc1 + [H] | 4.527
C-C: CS(=O)(=O)C(N)N[C]=O + [c]1ccccc1 | 4.480
N-H: CS(=O)(=O)C([NH])NC(=O)c1ccccc1 + [H] | 4.438
C-N: CS(=O)(=O)C([NH])N + O=[C]c1ccccc1 | 4.181
C-N: CS(=O)(=O)[CH]N + [NH]C(=O)c1ccccc1 | 3.804
C-H: CS(=O)(=O)[C](N)NC(=O)c1ccccc1 + [H] | 3.751
C-N: CS(=O)(=O)[CH]NC(=O)c1ccccc1 + [NH2] | 3.573
C-S: C[S](=O)=O + N[CH]NC(=O)c1ccccc1 | 2.863

CCC=C(O)CS(C)=O:

C-O: CCC=[C]CS(C)=O + [OH] | 4.892
C-H: CC[C]=C(O)CS(C)=O + [H] | 4.852
C-C: CCC=[C]O + [CH2]S(C)=O | 4.617
C-C: [CH2]C + [CH]=C(O)CS(C)=O | 4.516
C-H: [CH2]S(=O)CC(O)=CCC + [H] | 4.459
C-H: [CH2]CC=C(O)CS(C)=O + [H] | 4.409
C-H: CCC=C(O)[CH]S(C)=O + [H] | 3.733
O-H: CCC=C([O])CS(C)=O + [H] | 3.673
C-H: C[CH]C=C(O)CS(C)=O + [H] | 3.666
C-C: [CH3] + [CH2]C=C(O)CS(C)=O | 3.157
C-S: CCC=C(O)C[S]=O + [CH3] | 2.499
C-S: [CH2]C(O)=CCC + C[S]=O | 1.974

CCCOC(=N)CSC:

C-H: [CH2]CCOC(=N)CSC + [H] | 4.409
C-H: C[CH]COC(=N)CSC + [H] | 4.328
C-O: CCC[O] + CSC[C]=N | 4.310
N-H: CCCOC(=[N])CSC + [H] | 4.291
C-H: CC[CH]OC(=N)CSC + [H] | 4.257
C-H: [CH2]SCC(=N)OCCC + [H] | 4.110
C-C: [CH3] + [CH2]COC(=N)CSC | 3.926
C-C: [CH2]C + [CH2]OC(=N)CSC | 3.865
C-H: CCCOC(=N)[CH]SC + [H] | 3.817
C-C: CCCO[C]=N + [CH2]SC | 3.774
C-O: [CH2]CC + CSCC(=N)[O] | 3.625
C-S: CCCOC(=N)C[S] + [CH3] | 3.231
C-S: [CH2]C(=N)OCCC + C[S] | 2.936

CC(N)CCC(=O)O:

O-H: CC(N)CCC([O])=O + [H] | 4.727
C-O: CC(N)CC[C]=O + [OH] | 4.727
C-H: [CH2]C(N)CCC(=O)O + [H] | 4.405
N-H: CC([NH])CCC(=O)O + [H] | 4.317
C-H: CC(N)[CH]CC(=O)O + [H] | 4.260
C-H: CC(N)C[CH]C(=O)O + [H] | 4.076
C-C: [CH2]CC(C)N + O=[C]O | 4.026
C-H: C[C](N)CCC(=O)O + [H] | 3.945
C-C: [CH2]C(C)N + [CH2]C(=O)O | 3.768
C-N: C[CH]CCC(=O)O + [NH2] | 3.742
C-C: C[CH]N + [CH2]CC(=O)O | 3.597
C-C: [CH3] + N[CH]CCC(=O)O | 3.567